Calculated conformers (gas phase, atoms numbered as in the SMILES, hydrogens last, ±0.1 kcal/mol)

**C=C[C@H](S/C=C/[C@H]1CO1)c1ccncc1**

| conformer | shape | relative energy (kcal/mol) |
| --- | --- | --- |
| 1 | C1-C2-C3-S4 -5°; C2-C3-S4-C5 -74°; C3-S4-C5-C6 -137°; C5-C6-C7-C8 -73°; C2-C3-C10-C11 -152° | 0.00 |
| 2 | C1-C2-C3-S4 -108°; C2-C3-S4-C5 -176°; C3-S4-C5-C6 142°; C5-C6-C7-C8 -68°; C2-C3-C10-C11 64° | 0.39 |
| 3 | C1-C2-C3-S4 -120°; C2-C3-S4-C5 -79°; C3-S4-C5-C6 -130°; C5-C6-C7-C8 -72°; C2-C3-C10-C11 9° | 0.65 |
| 4 | C1-C2-C3-S4 -111°; C2-C3-S4-C5 -174°; C3-S4-C5-C6 -140°; C5-C6-C7-C8 -70°; C2-C3-C10-C11 -113° | 0.66 |
| 5 | C1-C2-C3-S4 7°; C2-C3-S4-C5 68°; C3-S4-C5-C6 -174°; C5-C6-C7-C8 -70°; C2-C3-C10-C11 -142° | 0.87 |

**C=C[C@H](S/C=C\[C@H]1CO1)c1ccncc1**

| conformer | shape | relative energy (kcal/mol) |
| --- | --- | --- |
| 1 | C1-C2-C3-S4 -114°; C2-C3-S4-C5 62°; C3-S4-C5-C6 147°; C5-C6-C7-C8 142°; C2-C3-C10-C11 -117° | 0.00 |
| 2 | C1-C2-C3-S4 -111°; C2-C3-S4-C5 -176°; C3-S4-C5-C6 -163°; C5-C6-C7-C8 154°; C2-C3-C10-C11 -109° | 1.29 |
| 3 | C1-C2-C3-S4 -117°; C2-C3-S4-C5 61°; C3-S4-C5-C6 -172°; C5-C6-C7-C8 64°; C2-C3-C10-C11 62° | 2.07 |
| 4 | C1-C2-C3-S4 -111°; C2-C3-S4-C5 -176°; C3-S4-C5-C6 180°; C5-C6-C7-C8 78°; C2-C3-C10-C11 -112° | 2.60 |

**C=C[C@H](S/C=C\[C@@H]1CO1)c1ccncc1**

| conformer | shape | relative energy (kcal/mol) |
| --- | --- | --- |
| 1 | C1-C2-C3-S4 123°; C2-C3-S4-C5 171°; C3-S4-C5-C6 -151°; C5-C6-C7-C8 -140°; C2-C3-C10-C11 75° | 0.00 |
| 2 | C1-C2-C3-S4 -112°; C2-C3-S4-C5 -175°; C3-S4-C5-C6 -144°; C5-C6-C7-C8 -142°; C2-C3-C10-C11 -116° | 0.05 |
| 3 | C1-C2-C3-S4 -116°; C2-C3-S4-C5 60°; C3-S4-C5-C6 -153°; C5-C6-C7-C8 -143°; C2-C3-C10-C11 -118° | 0.10 |
| 4 | C1-C2-C3-S4 131°; C2-C3-S4-C5 66°; C3-S4-C5-C6 -144°; C5-C6-C7-C8 -144°; C2-C3-C10-C11 65° | 0.97 |
| 5 | C1-C2-C3-S4 -115°; C2-C3-S4-C5 63°; C3-S4-C5-C6 158°; C5-C6-C7-C8 -64°; C2-C3-C10-C11 62° | 1.36 |